# Computed conformers (gas phase, atoms numbered as in the SMILES, hydrogens last, machine-learned potential, ±0.1 kcal/mol)

## CN(N)[C@@]1(NO)CCC[C@@H]1/C=N\c1cc2ccccc2cn1

| conformer | shape | energy above the lowest (kcal/mol) |
| --- | --- | --- |
| 1 | C1-N2-N3-H26 -73°; C1-N2-C4-N5 -42°; N2-C4-N5-O6 -61°; C4-N5-O6-H29 -65°; C9-C10-C11-N12 125°; hydrogen bond O6-H···N22 1.84 Å | 0.00 |
| 2 | C1-N2-N3-H26 -3°; C1-N2-C4-N5 -73°; N2-C4-N5-O6 69°; C4-N5-O6-H29 128°; C9-C10-C11-N12 115°; hydrogen bond N3-H···N22 2.22 Å | 1.02 |
| 3 | C1-N2-N3-H26 28°; C1-N2-C4-N5 -79°; N2-C4-N5-O6 61°; C4-N5-O6-H29 129°; C9-C10-C11-N12 119° | 2.49 |
| 4 | C1-N2-N3-H26 -151°; C1-N2-C4-N5 -64°; N2-C4-N5-O6 172°; C4-N5-O6-H29 135°; C9-C10-C11-N12 104°; hydrogen bond N3-H···N22 2.17 Å | 3.35 |
| 5 | C1-N2-N3-H26 -80°; C1-N2-C4-N5 -85°; N2-C4-N5-O6 56°; C4-N5-O6-H29 128°; C9-C10-C11-N12 111° | 3.40 |

## CN(N)[C@@]1(NO)CCC[C@H]1/C=N/c1cc2ccccc2cn1

| conformer | shape | energy above the lowest (kcal/mol) |
| --- | --- | --- |
| 1 | C1-N2-N3-H26 -82°; C1-N2-C4-N5 -80°; N2-C4-N5-O6 58°; C4-N5-O6-H29 127°; C9-C10-C11-N12 16° | 0.00 |
| 2 | C1-N2-N3-H26 152°; C1-N2-C4-N5 46°; N2-C4-N5-O6 55°; C4-N5-O6-H29 128°; C9-C10-C11-N12 -123°; hydrogen bond N3-H···O6 2.20 Å | 1.03 |
| 3 | C1-N2-N3-H26 -70°; C1-N2-C4-N5 -51°; N2-C4-N5-O6 -79°; C4-N5-O6-H29 135°; C9-C10-C11-N12 13° | 1.99 |
| 4 | C1-N2-N3-H26 35°; C1-N2-C4-N5 -89°; N2-C4-N5-O6 55°; C4-N5-O6-H29 126°; C9-C10-C11-N12 2° | 2.18 |
| 5 | C1-N2-N3-H26 156°; C1-N2-C4-N5 59°; N2-C4-N5-O6 165°; C4-N5-O6-H29 -124°; C9-C10-C11-N12 12° | 4.19 |

## CN(N)[C@@]1(NO)CCC[C@H]1/C=N\c1cc2ccccc2cn1

| conformer | shape | energy above the lowest (kcal/mol) |
| --- | --- | --- |
| 1 | C1-N2-N3-H26 -66°; C1-N2-C4-N5 -90°; N2-C4-N5-O6 47°; C4-N5-O6-H29 -66°; C9-C10-C11-N12 -126°; hydrogen bond N3-H···N22 2.10 Å | 0.00 |
| 2 | C1-N2-N3-H26 -155°; C1-N2-C4-N5 -55°; N2-C4-N5-O6 -58°; C4-N5-O6-H29 -127°; C9-C10-C11-N12 -107°; hydrogen bond N3-H···O6 2.12 Å | 0.60 |
| 3 | C1-N2-N3-H26 -157°; C1-N2-C4-N5 -56°; N2-C4-N5-O6 -84°; C4-N5-O6-H29 68°; C9-C10-C11-N12 -119° | 2.78 |
| 4 | C1-N2-N3-H26 77°; C1-N2-C4-N5 -56°; N2-C4-N5-O6 -78°; C4-N5-O6-H29 99°; C9-C10-C11-N12 -106° | 3.14 |
| 5 | C1-N2-N3-H26 -34°; C1-N2-C4-N5 -162°; N2-C4-N5-O6 55°; C4-N5-O6-H29 -40°; C9-C10-C11-N12 17° | 5.17 |

## OB(O)[C@@H]1C=C(c2ccc(F)cc2)C1

| conformer | shape | energy above the lowest (kcal/mol) |
| --- | --- | --- |
| 1 | H15-O1-B2-O3 179°; O1-B2-O3-H16 0°; O1-B2-C4-C5 31°; C5-C6-C7-C8 -5° | 0.00 |
| 2 | H15-O1-B2-O3 2°; O1-B2-O3-H16 179°; O1-B2-C4-C5 88°; C5-C6-C7-C8 -178° | 1.34 |
| 3 | H15-O1-B2-O3 180°; O1-B2-O3-H16 179°; O1-B2-C4-C5 -153°; C5-C6-C7-C8 -3° | 2.05 |

## O=CC/C=C/B(O)O

| conformer | shape | energy above the lowest (kcal/mol) |
| --- | --- | --- |
| 1 | O1-C2-C3-C4 -128°; C2-C3-C4-C5 119°; C4-C5-B6-O7 179°; C5-B6-O7-H14 0°; C5-B6-O8-H15 180° | 0.00 |
| 2 | O1-C2-C3-C4 130°; C2-C3-C4-C5 -120°; C4-C5-B6-O7 176°; C5-B6-O7-H14 180°; C5-B6-O8-H15 -1° | 0.89 |
| 3 | O1-C2-C3-C4 -130°; C2-C3-C4-C5 118°; C4-C5-B6-O7 -2°; C5-B6-O7-H14 0°; C5-B6-O8-H15 -1° | 3.13 |

## O=CC/C=C\B(O)O

| conformer | shape | energy above the lowest (kcal/mol) |
| --- | --- | --- |
| 1 | O1-C2-C3-C4 0°; C2-C3-C4-C5 134°; C4-C5-B6-O7 -177°; C5-B6-O7-H14 1°; C5-B6-O8-H15 -180° | 0.00 |
| 2 | O1-C2-C3-C4 123°; C2-C3-C4-C5 87°; C4-C5-B6-O7 174°; C5-B6-O7-H14 179°; C5-B6-O8-H15 179° | 2.60 |
| 3 | O1-C2-C3-C4 1°; C2-C3-C4-C5 136°; C4-C5-B6-O7 2°; C5-B6-O7-H14 -179°; C5-B6-O8-H15 -180° | 2.94 |
| 4 | O1-C2-C3-C4 -3°; C2-C3-C4-C5 84°; C4-C5-B6-O7 2°; C5-B6-O7-H14 -178°; C5-B6-O8-H15 179° | 3.60 |